Computed electron affinities of radicals (isolated molecules, 298.15 K, ±0.02 eV):

radical: anion, electron affinity (eV)
C=CCCC(=O)[CH]O: C=CCCC(=O)[CH-]O, 1.531
C=CC[CH]C(=O)CO: C=CC[CH-]C(=O)CO, 2.212
C=CCCC(=O)[CH]CO: C=CCCC(=O)[CH-]CO, 2.271
C=CC[CH]C(=O)CCO: C=CC[CH-]C(=O)CCO, 2.306
C=CCCC(=O)C[O]: C=CCCC(=O)C[O-], 2.412
C=CCCC(=O)CC[O]: C=CCCC(=O)CC[O-], 2.483